**Computed tautomeric equilibria (gas phase, 298.15 K, machine-learned potential, ±0.9 kcal/mol)**

| tautomer A | tautomer B | ΔH (A to B) (kcal/mol) | ΔG (A to B) (kcal/mol) |
| --- | --- | --- | --- |
| CCOC(=O)N(C(O)c1cnnnc1)[Si](C)(C)CC(N)=O | CCOC(=O)N(C(O)c1cnnnc1)[Si](C)(C)CC(=N)O | 14.6 | 14.5 |
| CCOC(=O)N(C(O)c1cnnnc1)[Si](C)(C)CC(N)=O | CCOC(=O)N(C(O)c1cnnnc1)[Si](C)(C)C=C(N)O | 22.7 | 22.0 |
| CCOC(C(=O)Nc1cscn1)N(C)C(=O)c1ccccc1 | CCOC(=C(O)Nc1cscn1)N(C)C(=O)c1ccccc1 | 26.6 | 25.7 |
| CCOC(C(=O)Nc1cscn1)N(C)C(=O)c1ccccc1 | CCOC(C(O)=Nc1cscn1)N(C)C(=O)c1ccccc1 | 11.2 | 11.1 |
| CCOC(C(=O)c1nnc(COC)c(CO)n1)c1nnon1 | CCOC(=C(O)c1nnc(COC)c(CO)n1)c1nnon1 | 0.7 | 0.6 |
| CCOC(C(=O)c1nnc(COC)c(CO)n1)c1nnon1 | CCOC(C(=O)c1nnc(COC)c(CO)n1)=C1N=NON1 | 21.0 | 21.4 |
| CCOC(C)OC1CC1(F)Sc1ncn[nH]1 | CCOC(C)OC1CC1(F)Sc1nnc[nH]1 | 7.1 | 6.8 |
| CCOC(C)OC1CC1(F)Sc1ncn[nH]1 | CCOC(C)OC1CC1(F)Sc1nc[nH]n1 | 5.8 | 4.8 |
| CCOC(C)c1ncc(C#Cc2ccn[nH]2)cc1COC | CCOC(C)c1ncc(C#Cc2cc[nH]n2)cc1COC | 0.9 | 1.1 |
| CCOC(N)(CO)Cc1nsc(O)n1 | CCOC(N)(C=C1NSC(=O)N1)CO | 11.9 | 11.3 |
| CCOC(N)(CO)Cc1nsc(O)n1 | CCOC(N)(C=C1N=C(O)SN1)CO | 24.1 | 23.8 |
| CCOC(N)(CO)Cc1nsc(O)n1 | CCOC(N)(CO)Cc1nc(=O)s[nH]1 | 0.8 | 0.4 |
| CCOC(N)(CO)Cc1nsc(O)n1 | CCOC(N)(CO)Cc1nsc(=O)[nH]1 | -9.1 | -9.4 |
| CCOC(NO)c1nc(C#N)nc(Oc2cc(F)ncc2O)n1 | CCOC(NO)c1nc(C#N)nc(OC2C=C(F)N=CC2=O)n1 | 25.7 | 24.6 |